# Conformers, computed (isolated molecules, atoms numbered as in the SMILES, hydrogens last, from a machine-learned potential, ±0.4 kJ/mol)

## CS(=O)(=O)c1ccc(S(=O)(=O)c2nc(F)c(NN)o2)cc1

{"conformer": "1", "shape": "C1-S2-C5-C6 -92°; C7-C8-S9-O10 18°; C8-S9-C12-N13 -91°; C14-C16-N17-N18 -119°; C16-N17-N18-H28 -85°", "delta_e_kj_per_mol": 0.00}
{"conformer": "2", "shape": "C1-S2-C5-C6 -90°; C7-C8-S9-O10 -163°; C8-S9-C12-N13 -83°; C14-C16-N17-N18 -115°; C16-N17-N18-H28 -84°", "delta_e_kj_per_mol": 1.28}
{"conformer": "3", "shape": "C1-S2-C5-C6 -89°; C7-C8-S9-O10 -154°; C8-S9-C12-N13 46°; C14-C16-N17-N18 118°; C16-N17-N18-H28 85°", "delta_e_kj_per_mol": 2.96}
{"conformer": "4", "shape": "C1-S2-C5-C6 -87°; C7-C8-S9-O10 -20°; C8-S9-C12-N13 -8°; C14-C16-N17-N18 -29°; C16-N17-N18-H28 -33°", "delta_e_kj_per_mol": 6.63}

## [N-]=[N+]=CCCCCC(=O)O

{"conformer": "1", "shape": "N2-C3-C4-C5 -103°; C3-C4-C5-C6 64°; C4-C5-C6-C7 -178°; C5-C6-C7-C8 70°; C6-C7-C8-O9 13°", "delta_e_kj_per_mol": 0.00}
{"conformer": "2", "shape": "N2-C3-C4-C5 -27°; C3-C4-C5-C6 -63°; C4-C5-C6-C7 -180°; C5-C6-C7-C8 70°; C6-C7-C8-O9 13°", "delta_e_kj_per_mol": 0.01}
{"conformer": "3", "shape": "N2-C3-C4-C5 -98°; C3-C4-C5-C6 59°; C4-C5-C6-C7 61°; C5-C6-C7-C8 66°; C6-C7-C8-O9 15°", "delta_e_kj_per_mol": 1.56}
{"conformer": "4", "shape": "N2-C3-C4-C5 -101°; C3-C4-C5-C6 -178°; C4-C5-C6-C7 180°; C5-C6-C7-C8 -180°; C6-C7-C8-O9 -2°", "delta_e_kj_per_mol": 2.15}
{"conformer": "5", "shape": "N2-C3-C4-C5 -102°; C3-C4-C5-C6 65°; C4-C5-C6-C7 -178°; C5-C6-C7-C8 -180°; C6-C7-C8-O9 3°", "delta_e_kj_per_mol": 2.22}